**Conformers (calculated, isolated molecules, atoms numbered as in the SMILES, hydrogens last, ±0.004 eV)**

C/C=C\C=C\c1ccc(C#N)cc1:

conformer	shape	energy above the lowest (eV)
1	C2-C3-C4-C5 180°; C4-C5-C6-C7 -3°	0.000
2	C2-C3-C4-C5 -38°; C4-C5-C6-C7 -13°	0.141

C=C(NS(=O)(=O)[C@H]1CCCN1)c1ccc(O)cc1:

conformer	shape	energy above the lowest (eV)
1	C1-C2-N3-S4 112°; C2-N3-S4-O5 -146°; N3-S4-C7-C8 68°; C1-C2-C12-C13 -48°; C14-C15-O16-H32 0°	0.000
2	C1-C2-N3-S4 -18°; C2-N3-S4-O5 -152°; N3-S4-C7-C8 -175°; C1-C2-C12-C13 -42°; C14-C15-O16-H32 1°	0.016
3	C1-C2-N3-S4 -14°; C2-N3-S4-O5 52°; N3-S4-C7-C8 174°; C1-C2-C12-C13 -140°; C14-C15-O16-H32 179°	0.058
4	C1-C2-N3-S4 -109°; C2-N3-S4-O5 123°; N3-S4-C7-C8 -63°; C1-C2-C12-C13 -114°; C14-C15-O16-H32 -180°	0.100
5	C1-C2-N3-S4 -109°; C2-N3-S4-O5 -18°; N3-S4-C7-C8 -64°; C1-C2-C12-C13 -129°; C14-C15-O16-H32 -1°	0.106

FCC/N=C/c1ccc(C(F)(F)F)cc1:

conformer	shape	energy above the lowest (eV)
1	F1-C2-C3-N4 69°; C2-C3-N4-C5 -110°; N4-C5-C6-C7 -180°; C8-C9-C10-F11 -81°	0.000
2	F1-C2-C3-N4 68°; C2-C3-N4-C5 -111°; N4-C5-C6-C7 0°; C8-C9-C10-F11 122°	0.002
3	F1-C2-C3-N4 -176°; C2-C3-N4-C5 -126°; N4-C5-C6-C7 -2°; C8-C9-C10-F11 -85°	0.038
4	F1-C2-C3-N4 69°; C2-C3-N4-C5 127°; N4-C5-C6-C7 -179°; C8-C9-C10-F11 18°	0.070

FCC/N=C\c1ccc(C(F)(F)F)cc1:

conformer	shape	energy above the lowest (eV)
1	F1-C2-C3-N4 70°; C2-C3-N4-C5 -117°; N4-C5-C6-C7 52°; C8-C9-C10-F11 15°	0.000
2	F1-C2-C3-N4 70°; C2-C3-N4-C5 -118°; N4-C5-C6-C7 -129°; C8-C9-C10-F11 34°	0.000
3	F1-C2-C3-N4 178°; C2-C3-N4-C5 150°; N4-C5-C6-C7 -144°; C8-C9-C10-F11 -54°	0.046
4	F1-C2-C3-N4 -179°; C2-C3-N4-C5 -144°; N4-C5-C6-C7 -45°; C8-C9-C10-F11 162°	0.050